Conformers (computed, gas phase, atoms numbered as in the SMILES, hydrogens last, ±0.4 kJ/mol)

COC(=O)CC(=O)/N=C/c1ccc(C)cc1:

| conformer | shape | energy above the lowest (kJ/mol) |
| --- | --- | --- |
| 1 | C1-O2-C3-O4 -1°; O2-C3-C5-C6 171°; C3-C5-C6-O7 110°; C5-C6-N8-C9 121°; N8-C9-C10-C11 179° | 0.00 |
| 2 | C1-O2-C3-O4 1°; O2-C3-C5-C6 -164°; C3-C5-C6-O7 -114°; C5-C6-N8-C9 -121°; N8-C9-C10-C11 -178° | 0.04 |
| 3 | C1-O2-C3-O4 1°; O2-C3-C5-C6 -172°; C3-C5-C6-O7 -109°; C5-C6-N8-C9 -119°; N8-C9-C10-C11 -178° | 0.13 |
| 4 | C1-O2-C3-O4 1°; O2-C3-C5-C6 -164°; C3-C5-C6-O7 -115°; C5-C6-N8-C9 -126°; N8-C9-C10-C11 -180° | 0.16 |
| 5 | C1-O2-C3-O4 2°; O2-C3-C5-C6 52°; C3-C5-C6-O7 -140°; C5-C6-N8-C9 -140°; N8-C9-C10-C11 0° | 1.79 |

COC(=O)CC(=O)/N=C/c1ccc(Cl)cc1:

| conformer | shape | energy above the lowest (kJ/mol) |
| --- | --- | --- |
| 1 | C1-O2-C3-O4 1°; O2-C3-C5-C6 -172°; C3-C5-C6-O7 -111°; C5-C6-N8-C9 -119°; N8-C9-C10-C11 -178° | 0.00 |
| 2 | C1-O2-C3-O4 1°; O2-C3-C5-C6 -168°; C3-C5-C6-O7 -113°; C5-C6-N8-C9 -120°; N8-C9-C10-C11 -178° | 0.06 |
| 3 | C1-O2-C3-O4 0°; O2-C3-C5-C6 166°; C3-C5-C6-O7 115°; C5-C6-N8-C9 125°; N8-C9-C10-C11 -180° | 0.25 |
| 4 | C1-O2-C3-O4 2°; O2-C3-C5-C6 52°; C3-C5-C6-O7 -139°; C5-C6-N8-C9 -138°; N8-C9-C10-C11 -179° | 2.80 |
| 5 | C1-O2-C3-O4 4°; O2-C3-C5-C6 85°; C3-C5-C6-O7 -9°; C5-C6-N8-C9 -143°; N8-C9-C10-C11 179° | 3.64 |

COC(=O)CC(=O)/N=C/c1ccncc1:

| conformer | shape | energy above the lowest (kJ/mol) |
| --- | --- | --- |
| 1 | C1-O2-C3-O4 -1°; O2-C3-C5-C6 171°; C3-C5-C6-O7 112°; C5-C6-N8-C9 118°; N8-C9-C10-C11 -1° | 0.00 |
| 2 | C1-O2-C3-O4 1°; O2-C3-C5-C6 -166°; C3-C5-C6-O7 -115°; C5-C6-N8-C9 -121°; N8-C9-C10-C11 180° | 0.19 |
| 3 | C1-O2-C3-O4 -1°; O2-C3-C5-C6 -45°; C3-C5-C6-O7 132°; C5-C6-N8-C9 131°; N8-C9-C10-C11 180° | 3.85 |
| 4 | C1-O2-C3-O4 -2°; O2-C3-C5-C6 -50°; C3-C5-C6-O7 138°; C5-C6-N8-C9 133°; N8-C9-C10-C11 1° | 3.87 |
| 5 | C1-O2-C3-O4 -2°; O2-C3-C5-C6 -50°; C3-C5-C6-O7 124°; C5-C6-N8-C9 -142°; N8-C9-C10-C11 -3° | 6.25 |

CO/C=N/C(=O)CC(C)(C)C:

| conformer | shape | energy above the lowest (kJ/mol) |
| --- | --- | --- |
| 1 | C1-O2-C3-N4 -2°; C3-N4-C5-O6 -35°; N4-C5-C7-C8 96°; C5-C7-C8-C9 -56° | 0.00 |
| 2 | C1-O2-C3-N4 -3°; C3-N4-C5-O6 -39°; N4-C5-C7-C8 -105°; C5-C7-C8-C9 54° | 1.19 |
| 3 | C1-O2-C3-N4 0°; C3-N4-C5-O6 -1°; N4-C5-C7-C8 180°; C5-C7-C8-C9 61° | 1.34 |
| 4 | C1-O2-C3-N4 -179°; C3-N4-C5-O6 -2°; N4-C5-C7-C8 180°; C5-C7-C8-C9 62° | 22.84 |